**Conformers (computed, gas phase, atoms numbered as in the SMILES, hydrogens last, from a machine-learned potential, ±0.4 kJ/mol)**

O=C(O)c1cc([SiH3])no1:

conformer,shape,relative energy (kJ/mol)
1,O1-C2-O3-H10 0°; O1-C2-C4-C5 -1°,0.0
2,O1-C2-O3-H10 0°; O1-C2-C4-C5 -180°,0.3
3,O1-C2-O3-H10 0°; O1-C2-C4-C5 -180°,1.5
4,O1-C2-O3-H10 -180°; O1-C2-C4-C5 0°,6.9
5,O1-C2-O3-H10 -180°; O1-C2-C4-C5 -180°,26.6

O=Cc1cc(C(=O)O)on1:

conformer,shape,relative energy (kJ/mol)
1,O1-C2-C3-C4 -1°; C4-C5-C6-O7 -1°; C5-C6-O8-H13 -180°,0.0
2,O1-C2-C3-C4 0°; C4-C5-C6-O7 179°; C5-C6-O8-H13 180°,0.8
3,O1-C2-C3-C4 0°; C4-C5-C6-O7 0°; C5-C6-O8-H13 0°,9.6
4,O1-C2-C3-C4 179°; C4-C5-C6-O7 1°; C5-C6-O8-H13 -180°,17.6
5,O1-C2-C3-C4 0°; C4-C5-C6-O7 179°; C5-C6-O8-H13 0°,25.9

O=Cc1cc(CC(=O)O)on1:

conformer,shape,relative energy (kJ/mol)
1,O1-C2-C3-C4 -1°; C4-C5-C6-C7 -101°; C5-C6-C7-O8 6°; C6-C7-O9-H16 -179°,0.0
2,O1-C2-C3-C4 0°; C4-C5-C6-C7 115°; C5-C6-C7-O8 143°; C6-C7-O9-H16 -179°,1.8
3,O1-C2-C3-C4 1°; C4-C5-C6-C7 87°; C5-C6-C7-O8 -123°; C6-C7-O9-H16 -180°,3.1
4,O1-C2-C3-C4 1°; C4-C5-C6-C7 110°; C5-C6-C7-O8 -138°; C6-C7-O9-H16 -4°,14.8

O=Cc1cc(Cl)on1:

conformer,shape,relative energy (kJ/mol)
1,O1-C2-C3-C4 0°,0.0
2,O1-C2-C3-C4 -180°,19.1

O=Cc1cc(F)on1:

conformer,shape,relative energy (kJ/mol)
1,O1-C2-C3-C4 0°,0.0
2,O1-C2-C3-C4 -180°,19.5

O=Cc1cc(OC(F)(F)F)no1:

conformer,shape,relative energy (kJ/mol)
1,O1-C2-C3-C4 0°; C4-C5-O6-C7 180°; C5-O6-C7-F8 62°,0.0
2,O1-C2-C3-C4 0°; C4-C5-O6-C7 0°; C5-O6-C7-F8 60°,0.7
3,O1-C2-C3-C4 180°; C4-C5-O6-C7 179°; C5-O6-C7-F8 62°,6.5
4,O1-C2-C3-C4 180°; C4-C5-O6-C7 0°; C5-O6-C7-F8 60°,7.2